Computed isomers (isolated molecules, 298.15 K, ±1.1 kJ/mol)

C15H19N7S

isomer                                              relative enthalpy (kJ/mol)
c1ncc2cc(/N=N/[C@@H]3C[C@@H]4NCCCC[C@H]4CS3)nnc2n1  0
c1ncc2cc(/N=N/[C@@H]3C[C@H]4NCCCC[C@H]4CS3)nnc2n1   7

C13H15FN2O4S

isomer                                               relative enthalpy (kJ/mol)
NS(=O)(=O)[C@@]1(F)CC[C@@H](O)N[C@]1(O)C#Cc1ccccc1   0
NS(=O)(=O)[C@@]1(F)CC[C@H](O)N[C@]1(O)C#Cc1ccccc1    12
NS(=O)(=O)[C@@]1(F)CC[C@H](O)N[C@@]1(O)C#Cc1ccccc1   18
NS(=O)(=O)[C@@]1(F)CC[C@@H](O)N[C@@]1(O)C#Cc1ccccc1  20

C9H11NO2

isomer                           relative enthalpy (kJ/mol)
C=C(C)[C@@H]1C(=O)OC[C@H]1CC#N   0
C=C(C)[C@@H]1C(=O)OC[C@@H]1CC#N  6

C14H21NOSi

isomer                                   relative enthalpy (kJ/mol)
C=CO[C@@H](/C=C/c1ccc(N)cc1)[Si](C)(C)C  0
C=CO[C@@H](/C=C\c1ccc(N)cc1)[Si](C)(C)C  8

C16H28O

isomer                                       relative enthalpy (kJ/mol)
C1CC[C@@H]2[C@@H]3CCCC[C@H]3CCCC[C@H]2OC1    0
C1CC[C@@H]2[C@@H]3CCCC[C@H]3CCCC[C@@H]2OC1   3
C1CC[C@@H]2[C@@H]3CCCC[C@@H]3CCCC[C@H]2OC1   9
C1CC[C@@H]2[C@@H]3CCCC[C@@H]3CCCC[C@@H]2OC1  23

C11H22Si

isomer                             relative enthalpy (kJ/mol)
C[Si](C)(C)[C@@H]1CC[C@H]1C1CCC1   0
C[Si](C)(C)[C@@H]1CC[C@@H]1C1CCC1  5

C10H13N2O2P

isomer                     relative enthalpy (kJ/mol)
CP(C)CC(=O)O/N=C/c1ccncc1  0
CP(C)CC(=O)O/N=C\c1ccncc1  12

C16H23ClN4Si

isomer                                       relative enthalpy (kJ/mol)
CC(C)/C=C(/Cc1cccc([Si](C)(C)C)c1)n1nnnc1Cl  0
CC(C)/C=C(\Cc1cccc([Si](C)(C)C)c1)n1nnnc1Cl  4